**Computed proton affinities (isolated molecules, 298.15 K, machine-learned potential, ±0.5 kcal/mol)**

**O=C(C=CC[N+](=O)[O-])CCl**

ion formed,atom,proton affinity (kcal/mol)
O=[N+]([O-])CC=CC(=[OH+])CCl,O,196.1

**CC(C)(C)CCCS(C)(=O)=O**

ion formed,atom,proton affinity (kcal/mol)
CC(C)(C)CCCS(C)(=O)=[OH+],O,196.7

**CC(C)(CN)CN**

ion formed,atom,proton affinity (kcal/mol)
CC(C)(CN)C[NH3+],N,235.5